Computed electron affinities of radicals (isolated molecules, 298.15 K, ±0.5 kcal/mol)

radical,anion,electron affinity (kcal/mol)
CP(CF)c1nnc([N]c2cscc2OC(F)(F)F)s1,CP(CF)c1nnc([N-]c2cscc2OC(F)(F)F)s1,70.6
Cc1ccc(CCO[O])cc1,Cc1ccc(CCO[O-])cc1,35.8
CO[CH]C(=O)NCC1CC1,CO[CH-]C(=O)NCC1CC1,26.4
COCC(=O)[N]CC1CC1,COCC(=O)[N-]CC1CC1,66.9
NC(C[S])CS,NC(C[S-])CS,55.3
C[C](O)C(=O)OCC(F)(F)F,C[C-](O)C(=O)OCC(F)(F)F,35.1
CC([O])C(=O)OCC(F)(F)F,CC([O-])C(=O)OCC(F)(F)F,64.6